## Bond lengths and angles of C1NC[C@H]2OCO[C@@H]2N1 (calculated, gas phase, atoms numbered as in the SMILES, hydrogens last)

bond: length (Å)
C1-N2: 1.468
N2-C3: 1.469
C3-C4: 1.509
C4-O5: 1.414
O5-C6: 1.428
C6-O7: 1.424
O7-C8: 1.410
C8-N9: 1.436
N9-C1: 1.460
C8-C4: 1.505

angle: value (degrees)
N2-C1-N9: 112.6
C1-N2-C3: 113.8
N2-C3-C4: 103.1
C3-C4-O5: 118.1
C3-C4-C8: 108.3
O5-C4-C8: 100.9
C4-O5-C6: 104.1
O5-C6-O7: 108.7
C6-O7-C8: 104.3
O7-C8-N9: 115.4
O7-C8-C4: 101.6
N9-C8-C4: 113.8
C8-N9-C1: 105.2